Conformers, calculated (gas phase, atoms numbered as in the SMILES, hydrogens last, from a machine-learned potential, ±0.4 kJ/mol)

**C[C@@H](F)[C@H]1C[C@H]2[C@H](S[C@@H]1C)[C@](F)(S(N)(=O)=O)O[C@]2(F)[Si](C)(C)C**

conformer,shape,relative energy (kJ/mol)
1,C1-C2-C4-C5 51°; C7-C11-S13-N14 70°; C11-S13-N14-H37 66°; O17-C18-Si20-C21 57°; C2 on C4 axial; C18 on C6 equatorial; C11 on C7 equatorial; C10 on C9 axial,0.0
2,C1-C2-C4-C5 -52°; C7-C11-S13-N14 70°; C11-S13-N14-H37 67°; O17-C18-Si20-C21 -69°; C2 on C4 axial; C18 on C6 equatorial; C11 on C7 equatorial; C10 on C9 axial,14.1
3,C1-C2-C4-C5 49°; C7-C11-S13-N14 71°; C11-S13-N14-H37 -65°; O17-C18-Si20-C21 -63°,15.9
4,C1-C2-C4-C5 -67°; C7-C11-S13-N14 -172°; C11-S13-N14-H37 -71°; O17-C18-Si20-C21 -73°,16.8
5,C1-C2-C4-C5 -179°; C7-C11-S13-N14 68°; C11-S13-N14-H37 66°; O17-C18-Si20-C21 55°; C2 on C4 axial; C18 on C6 equatorial; C11 on C7 equatorial; C10 on C9 axial,19.4

**C[C@@H](F)[C@H]1CCCc2cnccc2C[C@@H]1N(C)C**

conformer,shape,relative energy (kJ/mol)
1,C1-C2-C4-C5 -61°; C14-C15-N16-C17 -58°,0.0
2,C1-C2-C4-C5 -68°; C14-C15-N16-C17 -57°,7.3
3,C1-C2-C4-C5 175°; C14-C15-N16-C17 -50°,7.9
4,C1-C2-C4-C5 -67°; C14-C15-N16-C17 -58°,12.6
5,C1-C2-C4-C5 -55°; C14-C15-N16-C17 -91°,13.3

**C[C@@H](F)[C@H]1CCCc2cnccc2C[C@H]1N(C)C**

conformer,shape,relative energy (kJ/mol)
1,C1-C2-C4-C5 -177°; C14-C15-N16-C17 63°,0.0
2,C1-C2-C4-C5 -53°; C14-C15-N16-C17 56°,0.5
3,C1-C2-C4-C5 66°; C14-C15-N16-C17 -70°,4.5
4,C1-C2-C4-C5 72°; C14-C15-N16-C17 -67°,5.2
5,C1-C2-C4-C5 172°; C14-C15-N16-C17 -147°,8.7